Bond lengths and angles (computed, gas phase, atoms numbered as in the SMILES, hydrogens last)

NC(=O)/C=C/CCl:

| bond | length (Å) |
| --- | --- |
| N1-C2 | 1.359 |
| C2=O3 | 1.217 |
| C2-C4 | 1.489 |
| C4=C5 | 1.330 |
| C5-C6 | 1.489 |
| C6-Cl7 | 1.780 |

| angle | value (degrees) |
| --- | --- |
| N1-C2-O3 | 122.3 |
| N1-C2-C4 | 114.3 |
| O3-C2-C4 | 123.3 |
| C2-C4-C5 | 119.4 |
| C4-C5-C6 | 127.0 |
| C5-C6-Cl7 | 114.3 |

NC(=O)/C=C/CF:

| bond | length (Å) |
| --- | --- |
| N1-C2 | 1.360 |
| C2=O3 | 1.217 |
| C2-C4 | 1.488 |
| C4=C5 | 1.330 |
| C5-C6 | 1.485 |
| C6-F7 | 1.382 |

| angle | value (degrees) |
| --- | --- |
| N1-C2-O3 | 122.3 |
| N1-C2-C4 | 114.4 |
| O3-C2-C4 | 123.3 |
| C2-C4-C5 | 119.6 |
| C4-C5-C6 | 124.5 |
| C5-C6-F7 | 111.5 |

NC(=O)/C=C/Oc1ccccc1:

| bond | length (Å) |
| --- | --- |
| N1-C2 | 1.363 |
| C2=O3 | 1.219 |
| C2-C4 | 1.478 |
| C4=C5 | 1.333 |
| C5-O6 | 1.352 |
| O6-C7 | 1.379 |
| C7:C8 | 1.389 |
| C8:C9 | 1.392 |
| C9:C10 | 1.389 |
| C10:C11 | 1.392 |
| C11:C12 | 1.388 |
| C12:C7 | 1.389 |

| angle | value (degrees) |
| --- | --- |
| N1-C2-O3 | 121.9 |
| N1-C2-C4 | 114.5 |
| O3-C2-C4 | 123.5 |
| C2-C4-C5 | 118.2 |
| C4-C5-O6 | 121.5 |
| C5-O6-C7 | 117.5 |
| O6-C7-C8 | 122.4 |
| O6-C7-C12 | 116.4 |
| C8-C7-C12 | 121.2 |
| C7-C8-C9 | 118.9 |
| C8-C9-C10 | 120.6 |
| C9-C10-C11 | 119.6 |
| C10-C11-C12 | 120.4 |
| C11-C12-C7 | 119.3 |

NC(=O)/C=C\[N+](=O)[O-]:

| bond | length (Å) |
| --- | --- |
| N1-C2 | 1.346 |
| C2=O3 | 1.218 |
| C2-C4 | 1.504 |
| C4=C5 | 1.333 |
| C5-N6 | 1.456 |
| N6=O7 | 1.220 |
| N6-O8 | 1.226 |

| angle | value (degrees) |
| --- | --- |
| N1-C2-O3 | 124.1 |
| N1-C2-C4 | 119.4 |
| O3-C2-C4 | 116.4 |
| C2-C4-C5 | 135.9 |
| C4-C5-N6 | 127.7 |
| C5-N6-O7 | 115.2 |
| C5-N6-O8 | 120.3 |
| O7-N6-O8 | 124.5 |

NC(=O)/C=C/c1ccc([N+](=O)[O-])cc1:

| bond | length (Å) |
| --- | --- |
| N1-C2 | 1.360 |
| C2=O3 | 1.217 |
| C2-C4 | 1.488 |
| C4=C5 | 1.337 |
| C5-C6 | 1.463 |
| C6:C7 | 1.401 |
| C7:C8 | 1.384 |
| C8:C9 | 1.389 |
| C9-N10 | 1.467 |
| N10=O11 | 1.222 |
| N10-O12 | 1.222 |
| C9:C13 | 1.384 |
| C13:C14 | 1.388 |
| C14:C6 | 1.398 |

| angle | value (degrees) |
| --- | --- |
| N1-C2-O3 | 122.4 |
| N1-C2-C4 | 114.5 |
| O3-C2-C4 | 123.1 |
| C2-C4-C5 | 119.4 |
| C4-C5-C6 | 126.8 |
| C5-C6-C7 | 122.9 |
| C5-C6-C14 | 118.4 |
| C7-C6-C14 | 118.7 |
| C6-C7-C8 | 120.9 |
| C7-C8-C9 | 118.6 |
| C8-C9-N10 | 118.8 |
| C8-C9-C13 | 122.2 |
| N10-C9-C13 | 118.9 |
| C9-N10-O11 | 117.6 |

N/C=C\C(=O)O:

| bond | length (Å) |
| --- | --- |
| N1-C2 | 1.344 |
| C2=C3 | 1.358 |
| C3-C4 | 1.441 |
| C4=O5 | 1.222 |
| C4-O6 | 1.352 |

| angle | value (degrees) |
| --- | --- |
| N1-C2-C3 | 125.8 |
| C2-C3-C4 | 120.8 |
| C3-C4-O5 | 125.9 |
| C3-C4-O6 | 113.3 |
| O5-C4-O6 | 120.8 |